Effects of one substituent, calculated (gas phase, 298.15 K, ±0.5 kcal/mol)

Bond dissociation enthalpy

| substituent | molecule | product | bond dissociation enthalpy (kcal/mol) |
| --- | --- | --- | --- |
| isopropyl | CC(C)CCc1cccc(CN)c1 | CC(C)C[CH]c1cccc(CN)c1 + [H] | 87.4 |
| mercapto | NCc1cccc(CCS)c1 | NCc1cccc([CH]CS)c1 + [H] | 87.8 |
| ethyl | CCCCc1cccc(CN)c1 | CCC[CH]c1cccc(CN)c1 + [H] | 87.9 |
| carbamoyl | NCc1cccc(CCC(N)=O)c1 | NCc1cccc([CH]CC(N)=O)c1 + [H] | 88.1 |
| aminomethyl | NCCCc1cccc(CN)c1 | NCC[CH]c1cccc(CN)c1 + [H] | 88.3 |
| formyl | NCc1cccc(CCC=O)c1 | NCc1cccc([CH]CC=O)c1 + [H] | 88.3 |
| hydroxymethyl | NCc1cccc(CCCO)c1 | NCc1cccc([CH]CCO)c1 + [H] | 88.7 |
| benzyl | NCc1cccc(CCCc2ccccc2)c1 | NCc1cccc([CH]CCc2ccccc2)c1 + [H] | 88.8 |
| methoxycarbonyl | COC(=O)CCc1cccc(CN)c1 | COC(=O)C[CH]c1cccc(CN)c1 + [H] | 89.0 |
| methoxy | COCCc1cccc(CN)c1 | COC[CH]c1cccc(CN)c1 + [H] | 89.2 |
| cyano | N#CCCc1cccc(CN)c1 | N#CC[CH]c1cccc(CN)c1 + [H] | 89.9 |
| hydroxy | NCc1cccc(CCO)c1 | NCc1cccc([CH]CO)c1 + [H] | 90.2 |

Deprotonation enthalpy

| substituent | molecule | product | deprotonation enthalpy (kcal/mol) |
| --- | --- | --- | --- |
| nitro | O=[N+]([O-])CNS(=O)(=O)CC1CC1 | O=[N+]([O-])C[N-]S(=O)(=O)CC1CC1 | 329.5 |
| carbamoyl | NC(=O)CNS(=O)(=O)CC1CC1 | NC(=O)C[N-]S(=O)(=O)CC1CC1 | 335.4 |
| trifluoromethyl | O=S(=O)(CC1CC1)NCC(F)(F)F | O=S(=O)(CC1CC1)[N-]CC(F)(F)F | 336.7 |
| ethynyl | C#CCNS(=O)(=O)CC1CC1 | C#CC[N-]S(=O)(=O)CC1CC1 | 341.5 |
| acetamido | CC(=O)NCNS(=O)(=O)CC1CC1 | CC(=O)NC[N-]S(=O)(=O)CC1CC1 | 342.2 |
| amino | NCNS(=O)(=O)CC1CC1 | NC[N-]S(=O)(=O)CC1CC1 | 343.7 |
| phenyl | O=S(=O)(CC1CC1)NCc1ccccc1 | O=S(=O)(CC1CC1)[N-]Cc1ccccc1 | 344.4 |
| tert-butyl | CC(C)(C)CNS(=O)(=O)CC1CC1 | CC(C)(C)C[N-]S(=O)(=O)CC1CC1 | 345.3 |
| isopropyl | CC(C)CNS(=O)(=O)CC1CC1 | CC(C)C[N-]S(=O)(=O)CC1CC1 | 345.9 |
| ethyl | CCCNS(=O)(=O)CC1CC1 | CCC[N-]S(=O)(=O)CC1CC1 | 346.5 |
| methyl | CCNS(=O)(=O)CC1CC1 | CC[N-]S(=O)(=O)CC1CC1 | 347.5 |
| H | CNS(=O)(=O)CC1CC1 | C[N-]S(=O)(=O)CC1CC1 | 348.1 |

Proton affinity

| substituent | molecule | product | proton affinity (kcal/mol) |
| --- | --- | --- | --- |
| difluoromethyl | O=C(CC(F)F)OP(=O)(O)O | O=P(O)(O)OC(=[OH+])CC(F)F | 185.8 |
| bromo | O=C(CBr)OP(=O)(O)O | O=P(O)(O)OC(=[OH+])CBr | 186.8 |
| trifluoromethyl | O=C(CC(F)(F)F)OP(=O)(O)O | O=P(O)(O)OC(=[OH+])CC(F)(F)F | 190.2 |
| benzyl | O=C(CCc1ccccc1)OP(=O)(O)O | O=P(O)(O)OC(=[OH+])CCc1ccccc1 | 194.9 |
| chloromethyl | O=C(CCCl)OP(=O)(O)O | O=P(O)(O)OC(=[OH+])CCCl | 196.1 |
| propargyl | C#CCCC(=O)OP(=O)(O)O | C#CCCC(=[OH+])OP(=O)(O)O | 199.1 |
| hydroxymethyl | O=C(CCO)OP(=O)(O)O | O=P(O)(O)OC(=[OH+])CCO | 199.5 |
| methoxycarbonyl | COC(=O)CC(=O)OP(=O)(O)O | COC(=O)CC(=[OH+])OP(=O)(O)O | 200.0 |
| silyl | O=C(C[SiH3])OP(=O)(O)O | O=P(O)(O)OC(=[OH+])C[SiH3] | 200.7 |
| tert-butyl | CC(C)(C)CC(=O)OP(=O)(O)O | CC(C)(C)CC(=[OH+])OP(=O)(O)O | 201.1 |
| 2-hydroxyethyl | O=C(CCCO)OP(=O)(O)O | O=P(O)(O)OC(=[OH+])CCCO | 204.1 |
| trimethylsilyl | C[Si](C)(C)CC(=O)OP(=O)(O)O | C[Si](C)(C)CC(=[OH+])OP(=O)(O)O | 205.3 |